# Bond lengths and angles, computed (isolated molecules, atoms numbered as in the SMILES, hydrogens last)

## Nc1ncccc1S

| bond | length (Å) |
| --- | --- |
| N1-C2 | 1.374 |
| C2:N3 | 1.333 |
| N3:C4 | 1.336 |
| C4:C5 | 1.385 |
| C5:C6 | 1.392 |
| C6:C7 | 1.384 |
| C7-S8 | 1.768 |
| C7:C2 | 1.411 |

| angle | value (degrees) |
| --- | --- |
| N1-C2-N3 | 116.7 |
| N1-C2-C7 | 120.8 |
| N3-C2-C7 | 122.5 |
| C2-N3-C4 | 118.1 |
| N3-C4-C5 | 124.0 |
| C4-C5-C6 | 117.8 |
| C5-C6-C7 | 119.5 |
| C6-C7-S8 | 120.4 |
| C6-C7-C2 | 118.2 |
| S8-C7-C2 | 121.3 |

## O=C(O)Cc1ccccn1 (2-carboxymethylpyridine)

| bond | length (Å) |
| --- | --- |
| O1=C2 | 1.200 |
| C2-O3 | 1.334 |
| C2-C4 | 1.526 |
| C4-C5 | 1.504 |
| C5:C6 | 1.392 |
| C6:C7 | 1.387 |
| C7:C8 | 1.389 |
| C8:C9 | 1.387 |
| C9:N10 | 1.335 |
| N10:C5 | 1.339 |

| angle | value (degrees) |
| --- | --- |
| O1-C2-O3 | 122.1 |
| O1-C2-C4 | 121.5 |
| O3-C2-C4 | 116.2 |
| C2-C4-C5 | 116.6 |
| C4-C5-C6 | 121.3 |
| C4-C5-N10 | 116.7 |
| C6-C5-N10 | 121.9 |
| C5-C6-C7 | 119.0 |
| C6-C7-C8 | 119.0 |
| C7-C8-C9 | 118.3 |
| C8-C9-N10 | 123.0 |
| C9-N10-C5 | 118.8 |